Geometry and vibrations of C=CC(C=C)O/C=C\N(C)C, C9H15NO (calculated, gas phase, Å, at the energy minimum)

Harmonic vibrations (cm^-1): 19, 23, 65, 81, 101, 122, 198, 222, 250, 268, 273, 328, 353, 364, 428, 435, 559, 590, 645, 698, 722, 766, 854, 890, 916, 946, 947, 991, 1013, 1015, 1038, 1069, 1081, 1123, 1126, 1157, 1167, 1181, 1260, 1301, 1303, 1310, 1324, 1357, 1380, 1438, 1447, 1450, 1459, 1484, 1492, 1500, 1511, 1526, 1689, 1694, 1734, 2965, 2968, 2980, 3084, 3092, 3131, 3142, 3158, 3162, 3168, 3171, 3176, 3197, 3237, 3256
Zero-point energy: 6.111 eV
Entropy at 298.15 K (vibrations below 60 cm^-1 counted as 60): 475.2 J/(mol K)
Rotational constants (GHz): 1.686, 0.610, 0.510

26
C9H15NO
H 0.97 -0.50 2.72
H -1.52 -1.69 -0.18
C -1.58 1.08 -0.50
H -2.77 -1.60 1.07
C 2.60 -0.12 1.45
C 1.86 0.47 0.29
C 2.04 -0.56 2.57
H -3.42 -0.67 -1.65
N -2.48 0.18 0.06
H -4.05 0.90 -1.12
H 3.13 1.12 -2.05
H 2.23 1.49 0.11
H 1.70 -1.35 -0.93
C -3.65 -0.05 -0.77
C -1.96 -1.05 0.60
O 0.48 0.52 0.61
H -2.02 1.80 -1.17
H 2.64 -0.97 3.36
C -0.26 1.25 -0.29
H 3.68 -0.18 1.32
H 2.91 -0.51 -2.89
H -4.42 -0.55 -0.19
H 0.25 2.05 -0.79
C 2.09 -0.34 -0.95
C 2.74 0.11 -2.02
H -1.19 -0.85 1.34